Calculated electron affinities of radicals (gas phase, 298.15 K, ±3 kJ/mol):

radical: anion, electron affinity (kJ/mol)
- COC(=O)[CH]OC(=O)c1cccc(N(C)C)c1: COC(=O)[CH-]OC(=O)c1cccc(N(C)C)c1, 177
- COC(=O)[CH]OC(=O)c1cccc(N)c1: COC(=O)[CH-]OC(=O)c1cccc(N)c1, 180
- COC(=O)[CH]OC(=O)c1cccc(OC)c1: COC(=O)[CH-]OC(=O)c1cccc(OC)c1, 183
- COC(=O)[CH]OC(=O)c1cccc(SC)c1: COC(=O)[CH-]OC(=O)c1cccc(SC)c1, 191
- COC(=O)[CH]OC(=O)c1cccc(S)c1: COC(=O)[CH-]OC(=O)c1cccc(S)c1, 192
- COC(=O)COC(=O)c1cccc([NH])c1: COC(=O)COC(=O)c1cccc([NH-])c1, 193
- COC(=O)[CH]OC(=O)c1cccc(F)c1: COC(=O)[CH-]OC(=O)c1cccc(F)c1, 196
- COC(=O)COC(=O)c1cccc([S])c1: COC(=O)COC(=O)c1cccc([S-])c1, 257